Electron affinities of radicals (calculated, isolated molecules, 298.15 K, ±3 kJ/mol)

| radical | anion | electron affinity (kJ/mol) |
| --- | --- | --- |
| CN(C=N[O])COc1cc(N)c2[nH]cnc2n1 | CN(C=N[O-])COc1cc(N)c2[nH]cnc2n1 | 180 |
| CN(CC(CCCO)n1ncnn1)C1=C[N]C=C1 | CN(CC(CCCO)n1ncnn1)c1cc[n-]c1 | 201 |
| CN(CC#N)C1(C(=O)Nc2ccsn2)[N]CCCN1 | CN(CC#N)C1(C(=O)Nc2ccsn2)[N-]CCCN1 | 224 |
| CN(CC(CCC[O])n1ncnn1)c1cc[nH]c1 | CN(CC(CCC[O-])n1ncnn1)c1cc[nH]c1 | 232 |
| CN(C=NO)COc1cc([NH])c2[nH]cnc2n1 | CN(C=NO)COc1cc([NH-])c2[nH]cnc2n1 | 258 |
| CN(C=NO)COc1cc(N)c2c(n1)N=C[N]2 | CN(C=NO)COc1cc(N)c2[n-]cnc2n1 | 302 |
| CN(CB(O)OC(C)(C)C)C1=NN=N[N]1 | CN(CB(O)OC(C)(C)C)c1nnn[n-]1 | 310 |
| CN(CC#N)C1(C(=O)[N]c2ccsn2)NCCCN1 | CN(CC#N)C1(C(=O)[N-]c2ccsn2)NCCCN1 | 342 |
| CN(CC(C(F)F)C(OC([O])=O)OC(F)(F)F)c1ccccc1 | CN(CC(C(F)F)C(OC(=O)[O-])OC(F)(F)F)c1ccccc1 | 453 |